**Calculated electron affinities of radicals (gas phase, 298.15 K, ±2 kJ/mol)**

radical,anion,electron affinity (kJ/mol)
[C]#CCCC(=O)N=CB(O)O,[C-]#CCCC(=O)N=CB(O)O,374.3
C#CC[CH]C(=O)N=CB(O)O,C#CC[CH-]C(=O)N=CB(O)O,269.7
C#CCCC(=O)N=CB([O])O,C#CCCC(=O)N=CB([O-])O,336.5
[CH2]C(=O)c1nccc(S)n1,[CH2-]C(=O)c1nccc(S)n1,204.3
CC(=O)c1nccc([S])n1,CC(=O)c1nccc([S-])n1,327.2